## Conformers (computed, gas phase, atoms numbered as in the SMILES, hydrogens last, from a machine-learned potential, ±0.1 kcal/mol)

### C[S@@](=O)CC[C@H](Cl)c1ccc(F)cc1

conformer: shape | relative energy (kcal/mol)
1: C1-S2-C4-C5 -178°; S2-C4-C5-C6 72°; C4-C5-C6-Cl7 -179°; C5-C6-C8-C9 69° | 0.00
2: C1-S2-C4-C5 -167°; S2-C4-C5-C6 -61°; C4-C5-C6-Cl7 -60°; C5-C6-C8-C9 72° | 0.82
3: C1-S2-C4-C5 -77°; S2-C4-C5-C6 -83°; C4-C5-C6-Cl7 -67°; C5-C6-C8-C9 68° | 1.38
4: C1-S2-C4-C5 -175°; S2-C4-C5-C6 174°; C4-C5-C6-Cl7 -178°; C5-C6-C8-C9 61° | 1.74

### C[S@@](=O)CC[C@@H](Cl)c1ccncc1

1: C1-S2-C4-C5 -167°; S2-C4-C5-C6 83°; C4-C5-C6-Cl7 66°; C5-C6-C8-C9 -72° | 0.00
2: C1-S2-C4-C5 -60°; S2-C4-C5-C6 -67°; C4-C5-C6-Cl7 -180°; C5-C6-C8-C9 -70° | 0.00
3: C1-S2-C4-C5 -169°; S2-C4-C5-C6 -62°; C4-C5-C6-Cl7 -178°; C5-C6-C8-C9 112° | 0.51
4: C1-S2-C4-C5 -174°; S2-C4-C5-C6 176°; C4-C5-C6-Cl7 62°; C5-C6-C8-C9 -66° | 0.73

### C[S@@](=O)CC[C@H](Cl)c1ccncc1

1: C1-S2-C4-C5 -177°; S2-C4-C5-C6 72°; C4-C5-C6-Cl7 -179°; C5-C6-C8-C9 -106° | 0.00
2: C1-S2-C4-C5 -169°; S2-C4-C5-C6 -61°; C4-C5-C6-Cl7 -59°; C5-C6-C8-C9 67° | 0.96
3: C1-S2-C4-C5 -79°; S2-C4-C5-C6 -82°; C4-C5-C6-Cl7 -69°; C5-C6-C8-C9 -88° | 1.13
4: C1-S2-C4-C5 -172°; S2-C4-C5-C6 177°; C4-C5-C6-Cl7 66°; C5-C6-C8-C9 105° | 1.65
5: C1-S2-C4-C5 -175°; S2-C4-C5-C6 174°; C4-C5-C6-Cl7 -178°; C5-C6-C8-C9 63° | 1.87

### C[S@@](=O)CC[C@@H](S)Cl

1: C1-S2-C4-C5 -169°; S2-C4-C5-C6 -61°; C4-C5-C6-S7 -179°; C5-C6-S7-H17 -173° | 0.00
2: C1-S2-C4-C5 -174°; S2-C4-C5-C6 77°; C4-C5-C6-S7 69°; C5-C6-S7-H17 -164° | 0.39
3: C1-S2-C4-C5 -174°; S2-C4-C5-C6 -178°; C4-C5-C6-S7 -60°; C5-C6-S7-H17 -173° | 0.42
4: C1-S2-C4-C5 -75°; S2-C4-C5-C6 -78°; C4-C5-C6-S7 173°; C5-C6-S7-H17 57° | 0.54
5: C1-S2-C4-C5 -75°; S2-C4-C5-C6 -80°; C4-C5-C6-S7 175°; C5-C6-S7-H17 -175° | 0.71

### CS[C@@H](Cl)CCC(C)C

1: C1-S2-C3-Cl4 64°; S2-C3-C5-C6 178°; C3-C5-C6-C7 -55°; C5-C6-C7-C8 -57° | 0.00
2: C1-S2-C3-Cl4 64°; S2-C3-C5-C6 173°; C3-C5-C6-C7 -171°; C5-C6-C7-C8 -63° | 0.24
3: C1-S2-C3-Cl4 64°; S2-C3-C5-C6 66°; C3-C5-C6-C7 169°; C5-C6-C7-C8 -175° | 0.43
4: C1-S2-C3-Cl4 -68°; S2-C3-C5-C6 55°; C3-C5-C6-C7 57°; C5-C6-C7-C8 -180° | 0.60
5: C1-S2-C3-Cl4 -69°; S2-C3-C5-C6 59°; C3-C5-C6-C7 -179°; C5-C6-C7-C8 -63° | 0.91

### CS[C@@H](Cl)CC[C@@H]1CO1

1: C1-S2-C3-Cl4 64°; S2-C3-C5-C6 171°; C3-C5-C6-C7 -69°; C5-C6-C7-C8 145° | 0.00
2: C1-S2-C3-Cl4 64°; S2-C3-C5-C6 176°; C3-C5-C6-C7 -174°; C5-C6-C7-C8 142° | 0.32
3: C1-S2-C3-Cl4 65°; S2-C3-C5-C6 -60°; C3-C5-C6-C7 179°; C5-C6-C7-C8 140° | 0.61
4: C1-S2-C3-Cl4 -70°; S2-C3-C5-C6 59°; C3-C5-C6-C7 -178°; C5-C6-C7-C8 141° | 0.69
5: C1-S2-C3-Cl4 66°; S2-C3-C5-C6 65°; C3-C5-C6-C7 61°; C5-C6-C7-C8 -99° | 0.79